Conformers, calculated (isolated molecules, atoms numbered as in the SMILES, hydrogens last, machine-learned potential, ±0.4 kJ/mol)

CN1CC[C@](CO)(OCc2nnsn2)OC[C@@H]1C=O

conformer: shape | ΔE (kJ/mol)
- 1: C4-C5-C6-O7 166°; C5-C6-O7-H29 -42°; C4-C5-O8-C9 175°; C5-O8-C9-C10 75°; O8-C9-C10-N11 62°; hydrogen bond O7-H···O15 2.15 Å | 0.00
- 2: C4-C5-C6-O7 173°; C5-C6-O7-H29 -38°; C4-C5-O8-C9 -177°; C5-O8-C9-C10 71°; O8-C9-C10-N11 -107°; hydrogen bond O7-H···O15 2.24 Å | 15.26
- 3: C4-C5-C6-O7 -71°; C5-C6-O7-H29 63°; C4-C5-O8-C9 179°; C5-O8-C9-C10 -91°; O8-C9-C10-N11 116° | 15.62
- 4: C4-C5-C6-O7 62°; C5-C6-O7-H29 61°; C4-C5-O8-C9 -178°; C5-O8-C9-C10 -120°; O8-C9-C10-N11 73° | 15.90
- 5: C4-C5-C6-O7 52°; C5-C6-O7-H29 -78°; C4-C5-O8-C9 -177°; C5-O8-C9-C10 151°; O8-C9-C10-N11 -66° | 16.19

CN1CC[C@H](COc2c(B(O)O)cc(N)c(S(C)(=O)=O)c2C#N)C1

- 1: C4-C5-C6-O7 -72°; C5-C6-O7-C8 73°; C6-O7-C8-C9 -111°; C8-C9-B10-O11 175°; C9-B10-O11-H35 164°; hydrogen bond N15-H···O19 1.89 Å | 0.00
- 2: C4-C5-C6-O7 64°; C5-C6-O7-C8 -177°; C6-O7-C8-C9 -102°; C8-C9-B10-O11 -8°; C9-B10-O11-H35 0°; hydrogen bond N15-H···O20 1.89 Å | 0.59
- 3: C4-C5-C6-O7 64°; C5-C6-O7-C8 161°; C6-O7-C8-C9 110°; C8-C9-B10-O11 -174°; C9-B10-O11-H35 -178°; hydrogen bond N15-H···O19 1.90 Å | 1.47
- 4: C4-C5-C6-O7 -60°; C5-C6-O7-C8 173°; C6-O7-C8-C9 91°; C8-C9-B10-O11 20°; C9-B10-O11-H35 -4°; hydrogen bond N15-H···O20 1.89 Å | 23.55
- 5: C4-C5-C6-O7 63°; C5-C6-O7-C8 166°; C6-O7-C8-C9 102°; C8-C9-B10-O11 17°; C9-B10-O11-H35 -3°; hydrogen bond N15-H···O19 1.89 Å | 33.50

CN1CC[C@H]1Sc1cccnc1

- 1: C4-C5-S6-C7 47°; C5-S6-C7-C8 75° | 0.00
- 2: C4-C5-S6-C7 50°; C5-S6-C7-C8 -105° | 1.40
- 3: C4-C5-S6-C7 178°; C5-S6-C7-C8 -105° | 10.00
- 4: C4-C5-S6-C7 173°; C5-S6-C7-C8 -103° | 10.13
- 5: C4-C5-S6-C7 -93°; C5-S6-C7-C8 -93° | 11.18